Calculated positions (Å), a relaxed molecule. Atoms in the order of the SMILES, hydrogens last

FC(F)(F)OC/N=C\c1cccs1:

19
FC(F)(F)OC/N=C\c1cccs1
F 1.768 1.686 -3.127
C 2.652 0.969 -2.415
F 2.433 -0.310 -2.727
F 3.865 1.300 -2.816
O 2.559 1.215 -1.103
C 1.342 0.788 -0.485
N 1.509 -0.528 0.046
C 0.549 -1.101 0.658
C -0.810 -0.665 0.961
C -1.717 -1.455 1.632
C -2.971 -0.832 1.820
C -3.004 0.428 1.291
S -1.522 0.858 0.566
H 0.530 0.840 -1.216
H 1.165 1.520 0.302
H 0.759 -2.100 1.033
H -1.472 -2.451 1.972
H -3.810 -1.289 2.321
H -3.824 1.128 1.289